# Conformers, calculated (gas phase, atoms numbered as in the SMILES, hydrogens last, ±0.1 kcal/mol)

## CC(C)[C@@]1(SCc2nncc(S)c2NC=O)C[C@H](C(F)(F)F)CN1

{"conformer": "1", "shape": "C1-C2-C4-S5 173°; C2-C4-S5-C6 -78°; C4-S5-C6-C7 -79°; S5-C6-C7-N8 115°; C10-C11-S12-H35 144°; hydrogen bond N24-H···N8 2.21 Å", "delta_e_kcal_per_mol": 0.00}
{"conformer": "2", "shape": "C1-C2-C4-S5 -53°; C2-C4-S5-C6 -68°; C4-S5-C6-C7 -129°; S5-C6-C7-N8 -90°; C10-C11-S12-H35 -140°; hydrogen bond N14-H···N24 1.95 Å", "delta_e_kcal_per_mol": 3.33}
{"conformer": "3", "shape": "C1-C2-C4-S5 -55°; C2-C4-S5-C6 -61°; C4-S5-C6-C7 87°; S5-C6-C7-N8 -117°; C10-C11-S12-H35 -141°", "delta_e_kcal_per_mol": 3.50}
{"conformer": "4", "shape": "C1-C2-C4-S5 179°; C2-C4-S5-C6 50°; C4-S5-C6-C7 61°; S5-C6-C7-N8 -110°; C10-C11-S12-H35 139°", "delta_e_kcal_per_mol": 5.45}
{"conformer": "5", "shape": "C1-C2-C4-S5 -60°; C2-C4-S5-C6 -93°; C4-S5-C6-C7 170°; S5-C6-C7-N8 -119°; C10-C11-S12-H35 -147°", "delta_e_kcal_per_mol": 6.28}

## CC(C)[C@@]1(Sc2cnc[nH]2)[C@@H](CN)C[C@H]2CCO[C@@]21C(F)F

{"conformer": "1", "shape": "C1-C2-C4-S5 77°; C2-C4-S5-C6 -52°; C4-S5-C6-C7 123°; C4-C11-C12-N13 73°; C11-C12-N13-H36 85°; hydrogen bond N10-H···O18 1.91 Å", "delta_e_kcal_per_mol": 0.00}
{"conformer": "2", "shape": "C1-C2-C4-S5 76°; C2-C4-S5-C6 -52°; C4-S5-C6-C7 124°; C4-C11-C12-N13 -176°; C11-C12-N13-H36 68°; hydrogen bond N10-H···O18 1.92 Å", "delta_e_kcal_per_mol": 0.25}
{"conformer": "3", "shape": "C1-C2-C4-S5 83°; C2-C4-S5-C6 -51°; C4-S5-C6-C7 122°; C4-C11-C12-N13 65°; C11-C12-N13-H36 71°; hydrogen bond N10-H···O18 1.90 Å", "delta_e_kcal_per_mol": 0.25}
{"conformer": "4", "shape": "C1-C2-C4-S5 75°; C2-C4-S5-C6 -50°; C4-S5-C6-C7 121°; C4-C11-C12-N13 -105°; C11-C12-N13-H36 179°; hydrogen bond N10-H···O18 1.94 Å", "delta_e_kcal_per_mol": 0.74}
{"conformer": "5", "shape": "C1-C2-C4-S5 57°; C2-C4-S5-C6 61°; C4-S5-C6-C7 -142°; C4-C11-C12-N13 -104°; C11-C12-N13-H36 -80°; hydrogen bond N10-H···N13 2.04 Å", "delta_e_kcal_per_mol": 3.70}